Calculated conformers (gas phase, atoms numbered as in the SMILES, hydrogens last, ±0.1 kcal/mol)

CO[C@H]1C[C@]2(P(C)C)C[C@@](S)(C(F)F)[C@H](OC)[C@H]2O[C@H]1F

conformer: shape | energy above the lowest (kcal/mol)
1: C1-O2-C3-C4 146°; C4-C5-P6-C7 -29°; C9-C10-S11-H36 -169°; C9-C10-C12-F13 -61°; C10-C15-O16-C17 157°; O2 on C3 axial; P6 on C5 axial; C9 on C5 equatorial; C15 on C18 equatorial; F21 on C20 equatorial | 0.00
2: C1-O2-C3-C4 91°; C4-C5-P6-C7 -29°; C9-C10-S11-H36 -169°; C9-C10-C12-F13 -180°; C10-C15-O16-C17 157°; O2 on C3 axial; P6 on C5 axial; C9 on C5 equatorial; C15 on C18 equatorial; F21 on C20 equatorial | 1.07
3: C1-O2-C3-C4 167°; C4-C5-P6-C7 49°; C9-C10-S11-H36 -169°; C9-C10-C12-F13 -60°; C10-C15-O16-C17 155° | 1.22
4: C1-O2-C3-C4 170°; C4-C5-P6-C7 43°; C9-C10-S11-H36 -169°; C9-C10-C12-F13 176°; C10-C15-O16-C17 156° | 3.06

CO[C@H]1C[C@@]2(P(C)C)C[C@](S)(C(F)F)[C@H](OC)[C@@H]2O[C@@H]1F

1: C1-O2-C3-C4 155°; C4-C5-P6-C7 28°; C9-C10-S11-H36 -53°; C9-C10-C12-F13 180°; C10-C15-O16-C17 153°; O2 on C3 equatorial; P6 on C5 axial; C9 on C5 equatorial; C15 on C18 equatorial; F21 on C20 equatorial | 0.00
2: C1-O2-C3-C4 154°; C4-C5-P6-C7 144°; C9-C10-S11-H36 -178°; C9-C10-C12-F13 58°; C10-C15-O16-C17 168°; O2 on C3 equatorial; P6 on C5 axial; C9 on C5 equatorial; C15 on C18 equatorial; F21 on C20 equatorial | 0.12
3: C1-O2-C3-C4 84°; C4-C5-P6-C7 145°; C9-C10-S11-H36 -179°; C9-C10-C12-F13 176°; C10-C15-O16-C17 165°; O2 on C3 equatorial; P6 on C5 axial; C9 on C5 equatorial; C15 on C18 equatorial; F21 on C20 equatorial | 0.81
4: C1-O2-C3-C4 153°; C4-C5-P6-C7 46°; C9-C10-S11-H36 -55°; C9-C10-C12-F13 -179°; C10-C15-O16-C17 165°; O2 on C3 equatorial; P6 on C5 axial; C9 on C5 equatorial; C15 on C18 equatorial; F21 on C20 equatorial | 1.19
5: C1-O2-C3-C4 -50°; C4-C5-P6-C7 -75°; C9-C10-S11-H36 -176°; C9-C10-C12-F13 58°; C10-C15-O16-C17 156°; O2 on C3 equatorial; P6 on C5 axial; C9 on C5 equatorial; C15 on C18 equatorial; F21 on C20 equatorial | 2.65

CO[C@H]1C[C@]2(S)CCC[C@H](Br)[C@@]2(OC)C1

1: C1-O2-C3-C4 78°; C4-C5-S6-H22 30°; C10-C12-O13-C14 102°; C4 on C5 equatorial; S6 on C5 axial; Br11 on C10 equatorial; O13 on C12 axial; C15 on C12 equatorial | 0.00
2: C1-O2-C3-C4 77°; C4-C5-S6-H22 -171°; C10-C12-O13-C14 99°; C4 on C5 equatorial; S6 on C5 axial; Br11 on C10 equatorial; O13 on C12 axial; C15 on C12 equatorial | 2.56
3: C1-O2-C3-C4 -61°; C4-C5-S6-H22 -173°; C10-C12-O13-C14 93°; C4 on C5 equatorial; S6 on C5 axial; Br11 on C10 equatorial; O13 on C12 axial; C15 on C12 equatorial | 5.16
4: C1-O2-C3-C4 -62°; C4-C5-S6-H22 -53°; C10-C12-O13-C14 93°; C4 on C5 equatorial; S6 on C5 axial; Br11 on C10 equatorial; O13 on C12 axial; C15 on C12 equatorial | 5.37
5: C1-O2-C3-C4 78°; C4-C5-S6-H22 29°; C10-C12-O13-C14 -23°; C4 on C5 equatorial; S6 on C5 axial; Br11 on C10 equatorial; O13 on C12 axial; C15 on C12 equatorial | 6.25

CO[C@H]1C[C@]2(S)CCC[C@@H](Br)[C@]2(OC)C1

1: C1-O2-C3-C4 175°; C4-C5-S6-H22 174°; C10-C12-O13-C14 -118°; C4 on C5 axial; S6 on C5 equatorial; Br11 on C10 equatorial; O13 on C12 axial; C15 on C12 equatorial | 0.00
2: C1-O2-C3-C4 76°; C4-C5-S6-H22 175°; C10-C12-O13-C14 -117°; C4 on C5 axial; S6 on C5 equatorial; Br11 on C10 equatorial; O13 on C12 axial; C15 on C12 equatorial | 0.17
3: C1-O2-C3-C4 -62°; C4-C5-S6-H22 173°; C10-C12-O13-C14 -117°; C4 on C5 axial; S6 on C5 equatorial; Br11 on C10 equatorial; O13 on C12 axial; C15 on C12 equatorial | 2.28